# Vibrations of C#CCCC(=O)OCC(C)C, C9H14O2 (calculated, isolated molecules, harmonic)

Frequencies (harmonic, cm-1): 36, 39, 53, 73, 100, 114, 212, 221, 243, 266, 300, 331, 335, 389, 426, 488, 538, 594, 646, 653, 714, 787, 842, 877, 935, 946, 961, 975, 989, 1031, 1045, 1092, 1163, 1195, 1204, 1206, 1214, 1309, 1317, 1328, 1346, 1382, 1408, 1408, 1421, 1435, 1470, 1486, 1490, 1496, 1502, 1512, 1519, 1791, 2178, 3029, 3031, 3051, 3063, 3068, 3072, 3100, 3101, 3106, 3118, 3120, 3123, 3129, 3464
Zero-point energy: 559.9 kJ/mol
Entropy at 298.15 K (vibrations below 60 cm^-1 counted as 60): 475.8 J/(mol K)
Rotational constants (GHz): 3.199, 0.398, 0.381